Distorted molecules: calculated forces (eV/Å, ±0.009) and positions (Å); atoms in the order of the SMILES, hydrogens last

# O=C1N[C@@H](c2ccc([N+](=O)[O-])cc2)[C@H]1[SiH3]

Energy above the relaxed shape: 7.539 eV

atom	Fx (eV/Å)	Fy (eV/Å)	Fz (eV/Å)	x (Å)	y (Å)	z (Å)
O1	2.472	0.715	-1.129	4.161	1.285	0.090
C2	4.836	-1.656	-0.290	3.021	1.089	0.333
N3	-6.226	6.650	1.938	1.999	1.803	0.478
C4	-4.216	4.425	-4.936	1.244	0.689	1.200
C5	-4.074	-5.343	6.553	-0.066	0.570	0.445
C6	1.785	3.151	-5.539	-1.187	-0.364	1.369
C7	-1.248	0.694	-3.286	-2.372	-0.655	0.756
C8	14.840	5.272	5.850	-2.768	-0.296	-0.743
N9	-5.475	-2.262	-4.882	-3.902	-0.501	-1.212
O10	-3.805	-2.220	3.904	-4.671	-1.120	-0.572
O11	0.128	1.741	-2.807	-4.128	-0.317	-2.388
C12	-6.418	-6.314	7.792	-1.625	0.598	-1.486
C13	6.078	4.370	-4.001	-0.558	0.835	-0.744
C14	3.782	-6.881	4.347	2.326	-0.091	0.738
Si15	-3.604	-1.384	-1.376	2.273	-1.466	-0.460
H16	0.777	-2.115	-0.292	1.824	2.858	0.547
H17	0.273	-0.071	2.432	0.977	0.962	2.157
H18	0.435	-0.504	1.925	-0.934	-0.707	2.307
H19	-0.079	-0.329	0.274	-3.171	-1.160	1.262
H20	-0.937	1.825	-6.051	-1.860	0.802	-2.388
H21	-1.557	-1.283	1.555	0.238	1.470	-1.416
H22	-0.832	0.968	-2.763	2.853	-0.571	1.769
H23	1.387	1.037	-0.382	1.093	-2.461	0.007
H24	0.861	-0.159	-0.023	3.469	-2.236	-0.570
H25	0.819	-0.330	1.188	1.717	-0.963	-1.842

# CS[C@@H](Br)COC(F)(F)F

Energy above the relaxed shape: 0.559 eV

atom	Fx (eV/Å)	Fy (eV/Å)	Fz (eV/Å)	x (Å)	y (Å)	z (Å)
C1	3.972	-0.181	1.304	-1.822	1.425	0.240
S2	-0.655	0.182	-0.839	-0.840	0.924	1.749
C3	0.248	-1.119	-0.488	-0.426	-0.733	1.318
Br4	-0.211	-0.005	0.212	-1.954	-1.970	1.232
C5	-0.881	0.663	1.815	0.283	-1.012	-0.030
O6	2.080	0.591	-0.823	1.480	-0.302	0.111
C7	0.241	1.136	-1.849	2.049	0.040	-1.044
F8	-1.731	-1.405	0.028	3.226	0.702	-0.856
F9	0.591	-0.327	0.763	1.238	0.887	-1.766
F10	0.307	0.703	1.377	2.230	-0.997	-1.923
H11	0.143	0.237	-0.558	-1.093	1.503	-0.542
H12	-2.436	-2.050	-0.469	-2.519	0.730	0.017
H13	-1.118	2.023	0.328	-2.168	2.354	0.508
H14	-0.084	-0.126	0.107	0.214	-1.085	2.120
H15	-0.070	-0.535	0.062	0.486	-2.051	-0.192
H16	-0.397	0.213	-0.970	-0.329	-0.602	-0.793

# CC1=C[C@@H]1[N+](=O)[O-]

Energy above the relaxed shape: 3.207 eV

atom	Fx (eV/Å)	Fy (eV/Å)	Fz (eV/Å)	x (Å)	y (Å)	z (Å)
C1	6.181	11.249	1.772	0.932	1.346	0.528
C2	-8.621	-6.015	-2.296	0.053	0.433	0.510
C3	-2.792	-3.314	1.815	-0.994	-0.164	0.935
C4	6.087	-3.389	7.321	-0.867	-0.289	-0.571
N5	3.936	2.790	6.310	-0.243	-1.721	-0.986
O6	-1.115	-2.286	-3.775	-0.558	-2.114	-2.020
O7	-3.179	1.125	-2.672	0.706	-2.200	-0.178
H8	0.167	-2.097	1.237	0.661	2.312	-0.131
H9	2.027	-0.371	-0.275	1.811	1.035	0.062
H10	0.016	-1.648	-2.572	1.090	1.872	1.623
H11	1.607	2.027	-2.459	-1.575	-0.754	1.832
H12	-4.314	1.927	-4.404	-1.526	-0.149	-1.249

# FC(F)(F)/C=C/C=C\C=C/CCl

Energy above the relaxed shape: 1.408 eV

atom	Fx (eV/Å)	Fy (eV/Å)	Fz (eV/Å)	x (Å)	y (Å)	z (Å)
F1	-2.125	-1.259	1.028	2.967	3.923	0.320
C2	1.136	2.515	-2.093	1.854	3.344	1.067
F3	-0.133	0.299	0.214	1.348	4.384	1.722
F4	1.150	-1.560	1.687	2.365	2.537	1.901
C5	1.078	4.103	-1.699	0.844	2.736	0.193
C6	1.063	-5.941	2.897	0.521	1.503	0.177
C7	-2.071	-4.304	-1.012	-0.394	0.881	-0.703
C8	1.677	5.008	0.351	-0.809	-0.547	-0.697
C9	-2.483	0.817	-2.858	-0.244	-1.514	0.266
C10	0.373	-1.240	-0.080	-0.697	-2.766	0.232
C11	-0.285	2.748	-0.593	-1.716	-3.421	-0.676
Cl12	0.129	-0.133	-0.211	-0.970	-4.595	-1.754
H13	-0.178	0.137	0.415	0.513	3.382	-0.620
H14	-1.317	1.761	-1.684	1.058	0.777	0.965
H15	0.003	-0.195	0.138	-0.840	1.514	-1.469
H16	0.697	-0.329	0.877	-1.554	-0.758	-1.491
H17	0.818	0.169	0.802	0.514	-1.190	0.912
H18	-0.088	-0.624	0.430	-0.148	-3.444	0.852
H19	-0.691	-1.066	0.976	-2.462	-3.903	-0.118
H20	1.246	-0.908	0.417	-2.339	-2.669	-1.265

# N=Cc1cccs1

Energy above the relaxed shape: 0.312 eV

atom	Fx (eV/Å)	Fy (eV/Å)	Fz (eV/Å)	x (Å)	y (Å)	z (Å)
N1	0.219	-2.779	2.207	-0.189	-2.168	1.661
C2	-1.523	0.583	-2.221	-0.552	-1.614	0.610
C3	0.838	-1.426	2.548	-0.067	-0.311	0.175
C4	-0.969	1.917	-3.688	-0.422	0.353	-0.902
C5	0.844	-0.670	2.666	0.262	1.606	-1.091
C6	-0.044	0.156	-0.690	1.110	1.837	-0.003
S7	-0.005	0.423	-0.314	1.105	0.529	1.123
H8	0.734	2.034	-0.333	-0.633	-3.139	1.795
H9	0.361	0.078	0.148	-1.318	-2.037	-0.070
H10	0.402	-0.019	0.728	-1.139	0.007	-1.669
H11	-0.259	0.398	-0.863	0.127	2.329	-1.844
H12	-0.596	-0.696	-0.189	1.774	2.703	0.176

# CSCC(=O)CCC(C)=O

Energy above the relaxed shape: 0.508 eV

atom	Fx (eV/Å)	Fy (eV/Å)	Fz (eV/Å)	x (Å)	y (Å)	z (Å)
C1	-0.011	0.031	-0.007	2.395	1.464	-0.798
S2	-0.110	-0.015	0.093	1.193	1.857	-2.083
C3	0.176	-0.164	0.733	-0.219	2.304	-1.046
C4	-2.012	-0.472	-11.181	-0.605	1.163	-0.050
O5	1.681	0.352	9.392	-0.407	1.206	1.047
C6	0.168	0.217	0.780	-1.275	-0.042	-0.792
C7	-0.044	-0.155	-0.133	-1.439	-1.177	0.195
C8	-0.039	-0.014	-0.031	-0.104	-1.717	0.668
C9	0.044	-0.021	-0.013	-0.112	-2.486	1.958
O10	0.001	0.009	0.027	0.911	-1.537	0.031
H11	0.011	-0.011	0.013	3.342	1.306	-1.307
H12	0.010	-0.014	-0.006	2.116	0.559	-0.266
H13	0.011	-0.005	-0.005	2.494	2.299	-0.107
H14	0.063	0.207	-0.099	0.019	3.169	-0.431
H15	-0.067	-0.138	0.134	-1.022	2.550	-1.741
H16	0.071	0.097	0.099	-2.244	0.278	-1.188
H17	0.105	0.137	0.098	-0.665	-0.341	-1.643
H18	-0.002	-0.039	0.053	-1.978	-2.010	-0.264
H19	-0.021	-0.007	0.020	-2.019	-0.865	1.064
H20	-0.019	0.006	0.009	0.837	-2.996	2.095
H21	-0.013	-0.008	-0.002	-0.934	-3.200	1.980
H22	-0.004	0.010	0.022	-0.270	-1.781	2.775

# CO[C@@](O)(CC(F)(F)F)[N+](=O)[O-]

Energy above the relaxed shape: 0.301 eV

atom	Fx (eV/Å)	Fy (eV/Å)	Fz (eV/Å)	x (Å)	y (Å)	z (Å)
C1	2.647	-0.556	-1.714	1.426	2.105	0.115
O2	-0.653	-0.047	-0.008	0.754	1.157	-0.706
C3	0.131	-0.367	0.093	-0.007	0.250	-0.017
O4	0.330	0.081	1.060	-0.838	0.764	0.923
C5	3.328	-1.159	0.033	-0.768	-0.596	-1.031
C6	-1.537	-1.047	-0.632	-1.688	-1.597	-0.448
F7	0.098	0.064	0.225	-2.819	-1.040	-0.010
F8	0.145	0.167	-0.141	-1.175	-2.316	0.551
F9	0.580	0.536	0.656	-2.089	-2.479	-1.421
N10	-0.360	-0.589	-2.700	1.052	-0.670	0.774
O11	0.175	0.120	1.895	1.029	-0.621	1.965
O12	-0.182	0.439	0.618	1.781	-1.353	0.067
H13	-0.958	0.649	0.899	0.778	2.662	0.718
H14	-0.638	0.573	-0.121	2.221	1.568	0.691
H15	-0.629	-0.603	0.903	1.957	2.771	-0.621
H16	-0.302	0.162	-0.819	-0.451	0.568	1.814
H17	-1.048	0.494	0.779	0.019	-1.120	-1.659
H18	-1.130	1.082	-1.025	-1.272	0.061	-1.656

# CP(C)(=O)CCC[N+](=O)[O-]

Energy above the relaxed shape: 6.005 eV

atom	Fx (eV/Å)	Fy (eV/Å)	Fz (eV/Å)	x (Å)	y (Å)	z (Å)
C1	-2.243	-1.277	5.985	2.115	0.150	-0.697
P2	-1.841	-8.427	0.027	0.511	0.999	-0.911
C3	-6.257	4.417	4.838	0.934	2.586	-0.870
O4	0.482	1.625	0.585	-0.223	0.337	-2.052
C5	-1.143	4.326	-0.130	-0.462	0.447	0.701
C6	-0.873	6.087	-2.198	-1.632	-0.534	0.470
C7	-1.991	-5.505	1.915	-1.197	-1.782	0.068
N8	-28.521	0.915	5.499	-0.364	-2.317	1.282
O9	1.693	1.771	-2.349	-1.068	-2.770	2.344
O10	27.736	-3.907	-3.796	0.618	-2.467	1.090
H11	2.522	0.898	-2.716	2.680	0.140	-1.526
H12	-0.083	2.120	0.092	1.948	-0.997	-0.537
H13	-0.287	-1.235	-2.998	2.533	0.601	0.371
H14	2.897	1.601	-2.935	1.489	2.876	-1.634
H15	0.646	0.163	-1.476	1.165	2.791	0.218
H16	3.103	-1.489	-0.157	-0.198	3.194	-0.929
H17	0.440	0.202	0.221	0.183	0.075	1.483
H18	1.265	-2.899	-0.735	-0.949	1.538	1.100
H19	-0.165	-0.370	0.536	-2.297	-0.517	1.309
H20	0.468	-0.143	1.019	-2.219	-0.134	-0.417
H21	0.113	0.482	-0.879	-0.509	-1.953	-0.725
H22	2.038	0.643	-0.349	-2.153	-2.449	0.053